## Bond strengths (computed, gas phase, 298.15 K, machine-learned potential, ±0.5 kcal/mol)

### CC(=O)C1=NNCC1

bond: radicals formed; bond dissociation enthalpy (kcal/mol)
C-C: C[C]=O + [C]1=NNCC1; 100.4
C-H: [CH2]C(=O)C1=NNCC1 + [H]; 96.0
C-H: CC(=O)C1=NN[CH]C1 + [H]; 87.8
C-C: [CH3] + O=[C]C1=NNCC1; 87.6
N-H: CC(=O)C1=N[N]CC1 + [H]; 86.9
C-H: CC(=O)C1=NNC[CH]1 + [H]; 83.6

### CCCC=CCl

C-H: CCCC=[C]Cl + [H]; 109.0
C-H: CCC[C]=CCl + [H]; 108.0
C-C: [CH2]CC + [CH]=CCl; 102.3
C-H: [CH2]CCC=CCl + [H]; 101.4
C-H: C[CH]CC=CCl + [H]; 99.0
C-Cl: [CH]=CCCC + [Cl]; 95.7
C-C: [CH3] + [CH2]CC=CCl; 90.0
C-H: CC[CH]C=CCl + [H]; 85.1
C-C: [CH2]C + [CH2]C=CCl; 73.2

### C#CCC(O)=CC#CC

C-C: [CH]=C(O)CC#C + [C]#CC; 143.7
C-H: [C]#CCC(O)=CC#CC + [H]; 133.6
C-O: C#CC[C]=CC#CC + [OH]; 115.6
C-C: [C]#CC=C(O)CC#C + [CH3]; 115.3
C-C: [C]#C + [CH2]C(O)=CC#CC; 108.7
C-H: C#CCC(O)=[C]C#CC + [H]; 107.3
C-C: C#C[CH2] + CC#CC=[C]O; 95.4
C-H: C#CCC(O)=CC#C[CH2] + [H]; 87.3
O-H: C#CCC([O])=CC#CC + [H]; 80.7
C-H: C#C[CH]C(O)=CC#CC + [H]; 78.3

### CC(=O)NCN(C)C=O

N-H: CC(=O)[N]CN(C)C=O + [H]; 109.9
C-N: C[C]=O + CN(C=O)C[NH]; 98.6
C-H: [CH2]C(=O)NCN(C)C=O + [H]; 98.3
C-N: C[N]CNC(C)=O + [CH]=O; 95.9
C-N: CC(=O)NC[N]C=O + [CH3]; 95.4
C-H: CC(=O)NCN(C)[C]=O + [H]; 95.3
C-H: [CH2]N(C=O)CNC(C)=O + [H]; 94.5
C-N: CC([NH])=O + [CH2]N(C)C=O; 92.3
C-H: CC(=O)N[CH]N(C)C=O + [H]; 91.1
C-N: [CH2]NC(C)=O + C[N]C=O; 90.8
C-C: [CH3] + CN(C=O)CN[C]=O; 89.4

### Fc1ccncc1

C-F: [F] + [c]1ccncc1; 126.2
C-H: Fc1[c]cncc1 + [H]; 115.7
C-H: Fc1c[c]ncc1 + [H]; 107.8

### COCSCC(C)=O

C-H: [CH2]OCSCC(C)=O + [H]; 97.1
C-H: [CH2]C(=O)CSCOC + [H]; 96.3
C-H: CO[CH]SCC(C)=O + [H]; 93.0
C-H: COCS[CH]C(C)=O + [H]; 85.9
C-C: COCSC[C]=O + [CH3]; 85.0
C-O: [CH3] + CC(=O)CSC[O]; 83.3
C-O: C[O] + [CH2]SCC(C)=O; 79.9
C-C: [CH2]SCOC + C[C]=O; 76.8
C-S: [CH2]OC + CC(=O)C[S]; 73.1
C-S: COC[S] + [CH2]C(C)=O; 68.6

### C=Cc1cnncn1

C-H: [CH]=Cc1cnncn1 + [H]; 111.6
C-C: [CH]=C + [c]1cnncn1; 111.3
C-H: C=Cc1cnn[c]n1 + [H]; 109.8
C-H: C=Cc1[c]nncn1 + [H]; 107.5
C-H: C=[C]c1cnncn1 + [H]; 105.8

### C#CCN(C=O)CO

C-H: [C]#CCN(C=O)CO + [H]; 133.7
C-C: [C]#C + [CH2]N(C=O)CO; 116.0
O-H: C#CCN(C=O)C[O] + [H]; 106.6
C-H: C#CCN([CH]O)C=O + [H]; 96.3
C-N: C#CC[N]C=O + [CH2]O; 95.6
C-N: C#CC[N]CO + [CH]=O; 95.3
C-H: C#CCN([C]=O)CO + [H]; 94.9
C-O: C#CCN([CH2])C=O + [OH]; 92.0
C-H: C#C[CH]N(C=O)CO + [H]; 82.0
C-N: C#C[CH2] + O=C[N]CO; 80.4